**Electron affinities of radicals, computed (gas phase, 298.15 K, from a machine-learned potential, ±1.7 kJ/mol)**

radical	anion	electron affinity (kJ/mol)
CC=CC([NH])=O	CC=CC([NH-])=O	272
[NH]C=CC[SiH3]	[NH-]C=CC[SiH3]	120